## Conformers of C=C(C)/C=C/C=C/C#N (calculated, isolated molecules, atoms numbered as in the SMILES, hydrogens last, machine-learned potential, ±0.1 kcal/mol)

| conformer | shape | energy above the lowest (kcal/mol) |
| --- | --- | --- |
| 1 | C1-C2-C4-C5 -179°; C4-C5-C6-C7 -180° | 0.00 |
| 2 | C1-C2-C4-C5 32°; C4-C5-C6-C7 180° | 3.18 |
| 3 | C1-C2-C4-C5 180°; C4-C5-C6-C7 -27° | 3.26 |
| 4 | C1-C2-C4-C5 -34°; C4-C5-C6-C7 29° | 6.68 |